Calculated reaction thermochemistry (gas phase, 298.15 K, from a machine-learned potential, ±2 kJ/mol)

reaction	heat of reaction (kJ/mol)
CC(=O)CC(O)C#N + O (water) ⇌ CC(=O)CC(O)C(N)=O	-102
CC(=O)CC(O)C#N + CN (methylamine) ⇌ CN=C(C)CC(O)C#N + O (water)	-12
CC(=O)CC(O)C#N + ClCl (chlorine) ⇌ CC(=O)CC(O)(Cl)C#N + Cl (hydrogen chloride)	-119
CC(=O)CC(O)C#N + C (methane) ⇌ CC (ethane) + N#CC(O)CC=O	47
CC(C)C=CCC(C)C + Cl (hydrogen chloride) ⇌ CC(C)CC(Cl)CC(C)C	-63
CC(C)C=CCC(C)C + O (water) ⇌ CC(C)CC(O)CC(C)C	-38
CC(C)C=CCC(C)C + BrBr (bromine) ⇌ CC(C)CC(Br)C(Br)C(C)C	-115
CC(C)C=CCC(C)C + O (water) ⇌ CC(C)CCC(O)C(C)C	-36
CSCC(=O)Br + ClCl (chlorine) ⇌ O=C(Br)CSCCl + Cl (hydrogen chloride)	-113
CSCC(=O)Br + ClCl (chlorine) ⇌ CSC(Cl)C(=O)Br + Cl (hydrogen chloride)	-105
CSCC(=O)Br + OO (hydrogen peroxide) ⇌ CS(=O)CC(=O)Br + O (water)	-207
CSCC(=O)Br + C (methane) ⇌ CCSC + O=CBr	42
CC(CS)CCN + C (methane) ⇌ CCCCN + CCS	19
CC(CS)CCN + ClCl (chlorine) ⇌ CC(CS)C(Cl)CN + Cl (hydrogen chloride)	-136
CC(CS)CCN + C (methane) ⇌ CCC(C)CS + CN (methylamine)	20
CC(CS)CCN + ClCl (chlorine) ⇌ CC(CCN)C(S)Cl + Cl (hydrogen chloride)	-121
O=CC1CCN=N1 + C (methane) ⇌ C=O (formaldehyde) + CC1CCN=N1	33
O=CC1CCN=N1 + CN (methylamine) ⇌ CN=CC1CCN=N1 + O (water)	-26
O=CC1CCN=N1 + CO (methanol) ⇌ COC(O)C1CCN=N1	-61
O=CC1CCN=N1 + [H][H] (hydrogen) ⇌ OCC1CCN=N1	-85
CC(=O)C(C)=S + CO (methanol) ⇌ COC(C)(O)C(C)=S	-45
CC(=O)C(C)=S + O (water) ⇌ CC(=S)C(C)(O)O	-27
CC(=O)C(C)=S + CN (methylamine) ⇌ CN=C(C)C(C)=S + O (water)	-14
CC(=O)C(C)=S + ClCl (chlorine) ⇌ CC(=O)C(=S)CCl + Cl (hydrogen chloride)	-103
CC1COC(F)C1 + ClCl (chlorine) ⇌ CC1COC(F)C1Cl + Cl (hydrogen chloride)	-117
CC1COC(F)C1 + ClCl (chlorine) ⇌ FC1CC(CCl)CO1 + Cl (hydrogen chloride)	-118
C=CC=C[N+](=O)[O-] + Br (hydrogen bromide) ⇌ C=CCC(Br)[N+](=O)[O-]	-37
C=CC=C[N+](=O)[O-] + BrBr (bromine) ⇌ O=[N+]([O-])C=CC(Br)CBr	-96
C=CC=C[N+](=O)[O-] + [H][H] (hydrogen) ⇌ CCC=C[N+](=O)[O-]	-114
C=CC=C[N+](=O)[O-] + O (water) ⇌ C=CC(O)C[N+](=O)[O-]	-32
C[Si](C)(C)CN + ClCl (chlorine) ⇌ C[Si](C)(C)C(N)Cl + Cl (hydrogen chloride)	-152
C[Si](C)(C)CN + ClCl (chlorine) ⇌ C[Si](C)(CN)CCl + Cl (hydrogen chloride)	-108
CCc1csnn1 + ClCl (chlorine) ⇌ ClCCc1csnn1 + Cl (hydrogen chloride)	-120
CCc1csnn1 + C (methane) ⇌ CC (ethane) + Cc1csnn1	11
CCc1csnn1 + ClCl (chlorine) ⇌ CCc1nnsc1Cl + Cl (hydrogen chloride)	-100
CCc1csnn1 + O[N+](=O)[O-] (nitric acid) ⇌ CCc1nnsc1[N+](=O)[O-] + O (water)	-86
COc1ncc(N)nn1 + ClCl (chlorine) ⇌ Nc1cnc(OCCl)nn1 + Cl (hydrogen chloride)	-120
COc1ncc(N)nn1 + O[N+](=O)[O-] (nitric acid) ⇌ COc1nnc(N)c([N+](=O)[O-])n1 + O (water)	-109
COc1ncc(N)nn1 + ClCl (chlorine) ⇌ COc1nnc(N)c(Cl)n1 + Cl (hydrogen chloride)	-133
CCCNC(=O)CC=O + C (methane) ⇌ CCC (propane) + CNC(=O)CC=O	19
CCCNC(=O)CC=O + CN (methylamine) ⇌ CCCNC(=O)CC=NC + O (water)	-18
CCCNC(=O)CC=O + NO (hydroxylamine) ⇌ CCCNC(=O)CC=NO + O (water)	-56
CCCNC(=O)CC=O + OO (hydrogen peroxide) ⇌ CCCNC(=O)CC(=O)O + O (water)	-371